Conformers (calculated, gas phase, atoms numbered as in the SMILES, hydrogens last, ±0.4 kJ/mol):

**FC(F)(NC[C@@]12CCC[C@@H]1CCOCN2)n1ccnc1**

conformer: shape | ΔE (kJ/mol)
- 1: F1-C2-N4-C5 57°; C2-N4-C5-C6 170°; N4-C5-C6-C7 66°; F1-C2-N16-C17 79° | 0.00
- 2: F1-C2-N4-C5 64°; C2-N4-C5-C6 165°; N4-C5-C6-C7 65°; F1-C2-N16-C17 24° | 8.32
- 3: F1-C2-N4-C5 -54°; C2-N4-C5-C6 -166°; N4-C5-C6-C7 -175°; F1-C2-N16-C17 -174° | 9.07
- 4: F1-C2-N4-C5 57°; C2-N4-C5-C6 -130°; N4-C5-C6-C7 174°; F1-C2-N16-C17 27°; hydrogen bond N4-H···O13 2.05 Å | 9.92
- 5: F1-C2-N4-C5 -175°; C2-N4-C5-C6 -167°; N4-C5-C6-C7 -57°; F1-C2-N16-C17 -70° | 11.08

**FC(F)(O[C@@H]1CN[C@@H]2CNCC[C@@H]21)[C@H]1CCCO1**

- 1: F1-C2-O4-C5 -56°; C2-O4-C5-C6 -153°; F1-C2-C14-C15 56°; N7 on C8 axial; C5 on C13 equatorial | 0.00
- 2: F1-C2-O4-C5 -64°; C2-O4-C5-C6 -89°; F1-C2-C14-C15 -57°; N7 on C8 axial; C5 on C13 equatorial | 0.45
- 3: F1-C2-O4-C5 35°; C2-O4-C5-C6 -94°; F1-C2-C14-C15 179°; N7 on C8 axial; C5 on C13 equatorial | 6.47
- 4: F1-C2-O4-C5 -154°; C2-O4-C5-C6 -151°; F1-C2-C14-C15 58°; N7 on C8 axial; C5 on C13 equatorial | 7.31
- 5: F1-C2-O4-C5 -165°; C2-O4-C5-C6 -159°; F1-C2-C14-C15 53°; N7 on C8 axial; C5 on C13 equatorial | 7.90

**FC(F)(O[C@@H]1CN[C@H]2CNCC[C@@H]21)[C@@H]1CCCO1**

- 1: F1-C2-O4-C5 -61°; C2-O4-C5-C6 -101°; F1-C2-C14-C15 172°; N7 on C8 equatorial; C5 on C13 equatorial | 0.00
- 2: F1-C2-O4-C5 81°; C2-O4-C5-C6 -74°; F1-C2-C14-C15 -55°; N7 on C8 equatorial; C5 on C13 equatorial | 3.24
- 3: F1-C2-O4-C5 161°; C2-O4-C5-C6 -114°; F1-C2-C14-C15 -57°; N7 on C8 equatorial; C5 on C13 equatorial | 5.21
- 4: F1-C2-O4-C5 -34°; C2-O4-C5-C6 -64°; F1-C2-C14-C15 175°; N7 on C8 equatorial; C5 on C13 equatorial | 5.53
- 5: F1-C2-O4-C5 45°; C2-O4-C5-C6 -99°; F1-C2-C14-C15 170°; N7 on C8 equatorial; C5 on C13 equatorial | 11.63

**FC(F)(O[C@@H]1CN[C@H]2CNCC[C@@H]21)[C@H]1CCCO1**

- 1: F1-C2-O4-C5 -49°; C2-O4-C5-C6 -138°; F1-C2-C14-C15 -178°; N7 on C8 equatorial; C5 on C13 equatorial | 0.00
- 2: F1-C2-O4-C5 -59°; C2-O4-C5-C6 -102°; F1-C2-C14-C15 177°; N7 on C8 equatorial; C5 on C13 equatorial | 0.90
- 3: F1-C2-O4-C5 -66°; C2-O4-C5-C6 -95°; F1-C2-C14-C15 55°; N7 on C8 equatorial; C5 on C13 equatorial | 2.90
- 4: F1-C2-O4-C5 -171°; C2-O4-C5-C6 -103°; F1-C2-C14-C15 56°; N7 on C8 equatorial; C5 on C13 equatorial | 9.25
- 5: F1-C2-O4-C5 -49°; C2-O4-C5-C6 -129°; F1-C2-C14-C15 -177° | 21.92

**FC(F)(OC[C@@]12CC[C@H]1CCO2)c1nnc[nH]1**

- 1: F1-C2-O4-C5 -173°; C2-O4-C5-C6 -141°; O4-C5-C6-C7 -170°; F1-C2-C13-N14 76°; hydrogen bond N17-H···O12 1.82 Å | 0.00
- 2: F1-C2-O4-C5 53°; C2-O4-C5-C6 147°; O4-C5-C6-C7 70°; F1-C2-C13-N14 42°; hydrogen bond N17-H···O12 1.92 Å | 2.61
- 3: F1-C2-O4-C5 -11°; C2-O4-C5-C6 115°; O4-C5-C6-C7 81°; F1-C2-C13-N14 107°; hydrogen bond N17-H···O12 1.94 Å | 10.85
- 4: F1-C2-O4-C5 -54°; C2-O4-C5-C6 -180°; O4-C5-C6-C7 75°; F1-C2-C13-N14 77° | 13.70

**FC(F)(OCc1csnn1)n1ncnn1**

- 1: F1-C2-O4-C5 -171°; C2-O4-C5-C6 -150°; O4-C5-C6-C7 45°; F1-C2-N11-N12 74° | 0.00
- 2: F1-C2-O4-C5 -177°; C2-O4-C5-C6 92°; O4-C5-C6-C7 20°; F1-C2-N11-N12 -154° | 0.94
- 3: F1-C2-O4-C5 42°; C2-O4-C5-C6 -100°; O4-C5-C6-C7 2°; F1-C2-N11-N12 66° | 3.60
- 4: F1-C2-O4-C5 -59°; C2-O4-C5-C6 -176°; O4-C5-C6-C7 5°; F1-C2-N11-N12 -40° | 6.58
- 5: F1-C2-O4-C5 40°; C2-O4-C5-C6 61°; O4-C5-C6-C7 -109°; F1-C2-N11-N12 -180° | 7.04